# Isomers (computed, gas phase, 298.15 K)

## C7H11N9 (±0.011 eV)

isomer                               ΔH relative to the lowest isomer listed (eV)
CC(C)(C)/C(=N/c1nnn[nH]1)c1nn[nH]n1  0.000
CC(C)(C)/C(=N\c1nnn[nH]1)c1nn[nH]n1  0.213

## C11H17N5 (±0.011 eV)

isomer                             ΔH relative to the lowest isomer listed (eV)
N[C@@H]1NCNCC[C@H]1/N=C\c1ccccn1   0.265
N[C@@H]1NCNCC[C@H]1/N=C/c1ccccn1   0.050
N[C@@H]1NCNCC[C@@H]1/N=C/c1ccccn1  0.000
N[C@@H]1NCNCC[C@@H]1/N=C\c1ccccn1  0.206

## C8H11NO3 (±0.01 eV)

isomer                             ΔH relative to the lowest isomer listed (eV)
C=C(C)[C@@H]1C(=O)NC(=O)[C@H]1CO   0.000
C=C(C)[C@@H]1C(=O)NC(=O)[C@@H]1CO  0.082

## C8H13NO2 (±0.02 eV)

isomer                     ΔH relative to the lowest isomer listed (eV)
CO[C@@H]1CC(=O)N(C2CC2)C1  0.542
CC(=O)N/C=C/C=C/CCO        0.000
CN(C)/C=C/C=C/CC(=O)O      0.176